# Computed conformers (gas phase, atoms numbered as in the SMILES, hydrogens last, ±0.1 kcal/mol)

## CC(=O)N[C@@H]1CNC[C@@H]2CCO[C@H](C(=O)O)[C@@H]21

conformer	shape	relative energy (kcal/mol)
1	C1-C2-N4-C5 -170°; C2-N4-C5-C6 -75°; O12-C13-C14-O15 -173°; C13-C14-O16-H34 -1°; N4 on C5 axial; C10 on C9 axial; C13 on C17 equatorial; C8 on C9 equatorial; C14 on C13 equatorial; C5 on C17 axial; hydrogen bond N4-H···O12 2.08 Å; hydrogen bond O16-H···O12 1.92 Å	0.00
2	C1-C2-N4-C5 176°; C2-N4-C5-C6 24°; O12-C13-C14-O15 -29°; C13-C14-O16-H34 176°; N4 on C5 axial; C10 on C9 axial; C13 on C17 equatorial; C8 on C9 equatorial; C14 on C13 equatorial; C5 on C17 axial; hydrogen bond N4-H···O15 2.13 Å; hydrogen bond N7-H···O3 2.01 Å	1.18
3	C1-C2-N4-C5 9°; C2-N4-C5-C6 -103°; O12-C13-C14-O15 -177°; C13-C14-O16-H34 -3°; N4 on C5 axial; C10 on C9 axial; C13 on C17 equatorial; C8 on C9 equatorial; C14 on C13 equatorial; C5 on C17 axial; hydrogen bond O16-H···O12 1.93 Å	2.42
4	C1-C2-N4-C5 175°; C2-N4-C5-C6 21°; O12-C13-C14-O15 159°; C13-C14-O16-H34 -179°; N4 on C5 axial; C10 on C9 axial; C13 on C17 equatorial; C8 on C9 equatorial; C14 on C13 equatorial; C5 on C17 axial; hydrogen bond N7-H···O3 2.02 Å	2.73

## CC(=O)N[C@@H]1CNC[C@@H]2CCO[C@H](C(=O)O)[C@H]21

conformer	shape	relative energy (kcal/mol)
1	C1-C2-N4-C5 176°; C2-N4-C5-C6 -82°; O12-C13-C14-O15 -83°; C13-C14-O16-H34 -176°; N4 on C5 equatorial; C10 on C9 equatorial; C13 on C17 equatorial; C8 on C9 equatorial; C14 on C13 equatorial; C5 on C17 equatorial; hydrogen bond N4-H···O15 2.25 Å	0.00
2	C1-C2-N4-C5 170°; C2-N4-C5-C6 61°; O12-C13-C14-O15 160°; C13-C14-O16-H34 7°; hydrogen bond N4-H···O15 2.17 Å; hydrogen bond N7-H···O3 2.05 Å; hydrogen bond O16-H···O12 1.91 Å	1.12
3	C1-C2-N4-C5 -169°; C2-N4-C5-C6 -137°; O12-C13-C14-O15 -155°; C13-C14-O16-H34 -5°; hydrogen bond O16-H···O12 1.97 Å	1.90
4	C1-C2-N4-C5 175°; C2-N4-C5-C6 64°; O12-C13-C14-O15 133°; C13-C14-O16-H34 179°; N4 on C5 equatorial; C10 on C9 equatorial; C13 on C17 equatorial; C8 on C9 equatorial; C14 on C13 equatorial; C5 on C17 equatorial	2.24
5	C1-C2-N4-C5 -180°; C2-N4-C5-C6 -78°; O12-C13-C14-O15 -158°; C13-C14-O16-H34 177°; hydrogen bond N4-H···O15 2.02 Å	2.46

## O=C(CNO)c1noc(CC(F)(F)F)n1

conformer	shape	relative energy (kcal/mol)
1	O1-C2-C3-N4 22°; C2-C3-N4-O5 66°; C3-N4-O5-H19 124°; O1-C2-C6-N7 -176°; O8-C9-C10-C11 -73°	0.00
2	O1-C2-C3-N4 134°; C2-C3-N4-O5 -45°; C3-N4-O5-H19 -121°; O1-C2-C6-N7 168°; O8-C9-C10-C11 -73°; hydrogen bond N4-H···N7 2.27 Å	0.32
3	O1-C2-C3-N4 135°; C2-C3-N4-O5 -45°; C3-N4-O5-H19 -121°; O1-C2-C6-N7 165°; O8-C9-C10-C11 74°; hydrogen bond N4-H···N7 2.28 Å	0.39
4	O1-C2-C3-N4 8°; C2-C3-N4-O5 -74°; C3-N4-O5-H19 100°; O1-C2-C6-N7 -173°; O8-C9-C10-C11 -75°	0.40
5	O1-C2-C3-N4 20°; C2-C3-N4-O5 -156°; C3-N4-O5-H19 -125°; O1-C2-C6-N7 -174°; O8-C9-C10-C11 -77°	0.99

## ON[C@@H]1CCCN[C@@H]2S[C@@H](OC(F)(F)F)CC[C@@H]21

conformer	shape	relative energy (kcal/mol)
1	H19-O1-N2-C3 -129°; O1-N2-C3-C4 -48°; S9-C10-O11-C12 -99°; C10-O11-C12-F13 -63°; N7 on C8 equatorial; O11 on C10 axial; C3 on C18 axial	0.00
2	H19-O1-N2-C3 -131°; O1-N2-C3-C4 -166°; S9-C10-O11-C12 -93°; C10-O11-C12-F13 -64°	1.14
3	H19-O1-N2-C3 127°; O1-N2-C3-C4 -72°; S9-C10-O11-C12 -122°; C10-O11-C12-F13 61°	1.40
4	H19-O1-N2-C3 124°; O1-N2-C3-C4 -159°; S9-C10-O11-C12 -93°; C10-O11-C12-F13 175°; hydrogen bond N2-H···N7 2.29 Å	1.47
5	H19-O1-N2-C3 122°; O1-N2-C3-C4 177°; S9-C10-O11-C12 -131°; C10-O11-C12-F13 -58°	1.69